# Computed enthalpies of homolysis (isolated molecules, 298.15 K, some bonds left out, ±0.5 kcal/mol)

## CC=CCP(=O)(O)O

bond	radicals formed	enthalpy of homolysis (kcal/mol)
C-P	[CH2]C=CC + O=[P](O)O	77.9
C-H	CC=C[CH]P(=O)(O)O + hydrogen atom ([H])	86.7
C-H	[CH2]C=CCP(=O)(O)O + hydrogen atom ([H])	87.2
C-C	[CH]=CC + [CH2]P(=O)(O)O	101.8
C-C	methyl radical ([CH3]) + [CH]=CCP(=O)(O)O	102.7
C-H	C[C]=CCP(=O)(O)O + hydrogen atom ([H])	108.6
C-H	CC=[C]CP(=O)(O)O + hydrogen atom ([H])	109.8
O-H	CC=CCP([O])(=O)O + hydrogen atom ([H])	114.9
O-P	CC=CC[P](=O)O + hydroxyl radical ([OH])	121.1

## CCC=CCOOC

bond	radicals formed	enthalpy of homolysis (kcal/mol)
O-O	CCC=CC[O] + methoxy radical (C[O])	38.8
C-O	[CH2]C=CCC + CO[O]	53.9
C-O	CCC=CCO[O] + methyl radical ([CH3])	66.8
C-C	methyl radical ([CH3]) + [CH2]C=CCOOC	74.9
C-H	C[CH]C=CCOOC + hydrogen atom ([H])	84.7
C-C	ethyl radical ([CH2]C) + [CH]=CCOOC	101.1
C-H	[CH2]CC=CCOOC + hydrogen atom ([H])	101.9
C-H	CC[C]=CCOOC + hydrogen atom ([H])	108.3
C-H	CCC=[C]COOC + hydrogen atom ([H])	109.9

## CCCC=CCBr

bond	radicals formed	enthalpy of homolysis (kcal/mol)
C-Br	[CH2]C=CCCC + bromine atom ([Br])	56.8
C-C	ethyl radical ([CH2]C) + [CH2]C=CCBr	73.6
C-H	CC[CH]C=CCBr + hydrogen atom ([H])	84.7
C-H	CCCC=C[CH]Br + hydrogen atom ([H])	85.8
C-C	methyl radical ([CH3]) + [CH2]CC=CCBr	89.9
C-H	C[CH]CC=CCBr + hydrogen atom ([H])	98.9
C-H	[CH2]CCC=CCBr + hydrogen atom ([H])	101.4
C-C	[CH]=CCCC + [CH2]Br	101.5
C-C	[CH2]CC + [CH]=CCBr	102.0
C-H	CCCC=[C]CBr + hydrogen atom ([H])	107.6
C-H	CCC[C]=CCBr + hydrogen atom ([H])	108.6

## CCCC=CCC(C)C

bond	radicals formed	enthalpy of homolysis (kcal/mol)
C-C	[CH2]C=CCCC + isopropyl radical (C[CH]C)	73.5
C-C	ethyl radical ([CH2]C) + [CH2]C=CCC(C)C	74.1
C-H	CC[CH]C=CCC(C)C + hydrogen atom ([H])	85.5
C-H	CCCC=C[CH]C(C)C + hydrogen atom ([H])	86.0
C-C	C[CH]CC=CCCC + methyl radical ([CH3])	89.0
C-C	methyl radical ([CH3]) + [CH2]CC=CCC(C)C	89.7
C-H	CCCC=CC[C](C)C + hydrogen atom ([H])	97.3
C-H	C[CH]CC=CCC(C)C + hydrogen atom ([H])	98.9
C-C	[CH2]CC + [CH]=CCC(C)C	100.9
C-H	[CH2]CCC=CCC(C)C + hydrogen atom ([H])	101.3
C-C	[CH]=CCCC + [CH2]C(C)C	101.3
C-H	[CH2]C(C)CC=CCCC + hydrogen atom ([H])	101.7
C-H	CCC[C]=CCC(C)C + hydrogen atom ([H])	108.2
C-H	CCCC=[C]CC(C)C + hydrogen atom ([H])	108.2

## CCCC=CCC=O

bond	radicals formed	enthalpy of homolysis (kcal/mol)
C-C	[CH2]C=CCCC + formyl radical ([CH]=O)	68.5
C-C	ethyl radical ([CH2]C) + [CH2]C=CCC=O	74.3
C-H	CCCC=C[CH]C=O + hydrogen atom ([H])	79.2
C-H	CC[CH]C=CCC=O + hydrogen atom ([H])	85.4
C-H	CCCC=CC[C]=O + hydrogen atom ([H])	88.9
C-C	methyl radical ([CH3]) + [CH2]CC=CCC=O	90.2
C-C	[CH]=CCCC + [CH2]C=O	93.7
C-H	C[CH]CC=CCC=O + hydrogen atom ([H])	98.8
C-C	[CH2]CC + [CH]=CCC=O	101.0
C-H	[CH2]CCC=CCC=O + hydrogen atom ([H])	101.5
C-H	CCC[C]=CCC=O + hydrogen atom ([H])	108.4
C-H	CCCC=[C]CC=O + hydrogen atom ([H])	109.1

## CCCC=CCC=[N+]=[N-]

bond	radicals formed	enthalpy of homolysis (kcal/mol)
C-C	[CH2]C=CCCC + [CH]=[N+]=[N-]	71.5
C-H	CCCC=C[CH]C=[N+]=[N-] + hydrogen atom ([H])	72.9
C-C	ethyl radical ([CH2]C) + [CH2]C=CCC=[N+]=[N-]	74.6
C-C	[CH]=CCCC + [CH2]C=[N+]=[N-]	82.8
C-H	CC[CH]C=CCC=[N+]=[N-] + hydrogen atom ([H])	85.9
C-C	methyl radical ([CH3]) + [CH2]CC=CCC=[N+]=[N-]	89.8
C-H	CCCC=CC[C]=[N+]=[N-] + hydrogen atom ([H])	95.9
C-H	C[CH]CC=CCC=[N+]=[N-] + hydrogen atom ([H])	99.2
C-C	[CH2]CC + [CH]=CCC=[N+]=[N-]	101.4
C-H	[CH2]CCC=CCC=[N+]=[N-] + hydrogen atom ([H])	101.8
C-H	CCC[C]=CCC=[N+]=[N-] + hydrogen atom ([H])	108.6
C-H	CCCC=[C]CC=[N+]=[N-] + hydrogen atom ([H])	109.0